## Geometry (calculated, gas phase, Å, at the energy minimum)

16
C6H2F3N3O2
F 0.03 1.03 3.83
O 0.05 1.68 1.70
C 1.11 -1.41 -3.90
C 0.82 -0.81 -2.63
O 0.23 0.37 -0.10
F -1.75 1.92 3.01
N -0.96 -0.47 1.57
N 1.35 -1.88 -4.92
C -0.27 0.52 1.13
C -0.23 -0.87 -0.43
H 1.22 0.18 -2.45
C -0.43 1.92 2.98
H -0.33 -2.43 -1.89
F 0.01 3.11 3.31
N -0.93 -1.40 0.52
C 0.08 -1.44 -1.71
SMILES: N#C/C=C/c1nnc(OC(F)(F)F)o1